Isomers of C11H16O2S, calculated (isolated molecules, 298.15 K, machine-learned potential, ±3 kJ/mol)

| isomer | relative enthalpy (kJ/mol) |
| --- | --- |
| CCO[C@@H]1CCCc2c(SC)coc21 | 84.9 |
| CCc1cccc(CCS(C)(=O)=O)c1 | 0.0 |
| CC(C)(C)c1ccccc1S(C)(=O)=O | 50.2 |
| CSCOCOCc1ccc(C)cc1 | 75.8 |
| CCCCc1cccc(S(C)(=O)=O)c1 | 16.1 |
| CC(C)Cc1cccc(S(C)(=O)=O)c1 | 7.7 |
| CC(C)(C)c1cccc(S(C)(=O)=O)c1 | 7.3 |
| CC(C)(C)c1ccc(S(C)(=O)=O)cc1 | 7.9 |
| COc1ccc(C[C@@H](CO)SC)cc1 | 56.3 |
| C[S@@](=O)[C@H](CO)CCc1ccccc1 | 70.0 |
| C#C[C@@]1(C)CCCSC[C@@H]1C(=O)OC | 154.2 |
| C#C[C@@H]1CCC[C@@](O)(C(C)=O)CSC1 | 178.7 |